A distorted molecule: calculated forces (kJ/mol/nm, ±9) and positions (nm); atoms in the order of the SMILES, hydrogens last

Fc1ccc([C@H]2CC[C@@H]2C(F)F)cc1

Energy above the relaxed shape: 928.2 kJ/mol

atom Fx Fy Fz x y z
F1 -4683 -19151 -6951 -0.0603 -0.4448 -0.1393
C2 -736 17329 8854 -0.0384 -0.3464 -0.0957
C3 -2096 -9229 -3075 -0.1399 -0.2773 -0.0041
C4 -1877 3378 2570 -0.1275 -0.1616 0.0405
C5 -6153 8819 8342 -0.0136 -0.0961 0.0088
C6 1897 2495 1946 -0.0143 0.0462 0.0703
C7 3946 -4758 1363 0.1180 0.1031 0.1390
C8 69 5887 166 0.1074 0.2321 0.0801
C9 -4668 146 -296 0.0259 0.1711 -0.0278
C10 -305 -10886 3406 -0.1041 0.2643 -0.0764
F11 1240 6806 -2412 -0.0551 0.3574 -0.1363
F12 686 1447 -2220 -0.1774 0.2768 0.0476
C13 8694 -9345 -9843 0.0735 -0.1165 -0.0690
C14 5512 6426 787 0.0568 -0.2736 -0.1387
H15 1122 937 -93 -0.2314 -0.3429 0.0139
H16 150 -446 -176 -0.2011 -0.1089 0.1013
H17 228 -845 -2318 -0.0850 0.0759 0.1588
H18 -2535 2168 798 0.2185 0.0315 0.0993
H19 -495 -789 233 0.1356 0.1099 0.2464
H20 -353 -882 210 0.1954 0.2936 0.0487
H21 1033 -2978 -2100 0.0497 0.3240 0.1554
H22 -253 518 -12 0.0848 0.1266 -0.1090
H23 299 1546 1132 -0.1665 0.1944 -0.1449
H24 -277 1066 94 0.1752 -0.0881 -0.0887
H25 -443 337 -406 0.1448 -0.3170 -0.1866